Calculated effects of one substituent (gas phase, 298.15 K, from a machine-learned potential, ±0.02 eV)

Bond dissociation enthalpy

substituent     molecule                product                        bond dissociation enthalpy (eV)
4-fluorophenyl  NC(=O)CC(O)c1ccc(F)cc1  NC(=O)C[CH]c1ccc(F)cc1 + [OH]  3.744
amino           NC(=O)CC(N)O            N[CH]CC(N)=O + [OH]            4.142
methoxymethyl   COCC(O)CC(N)=O          COC[CH]CC(N)=O + [OH]          4.228
carboxymethyl   NC(=O)CC(O)CC(=O)O      NC(=O)C[CH]CC(=O)O + [OH]      4.237
fluoro          NC(=O)CC(O)F            NC(=O)C[CH]F + [OH]            4.643

substituent     molecule                product                          bond dissociation enthalpy (eV)
vinyl           C=CCC#CCC1CC1           [CH2]C=C + [C]#CCC1CC1           4.769
carboxy         O=C(O)CC#CCC1CC1        [CH2]C(=O)O + [C]#CCC1CC1        5.153
nitro           O=[N+]([O-])CC#CCC1CC1  [CH2][N+](=O)[O-] + [C]#CCC1CC1  5.234
acetoxy         CC(=O)OCC#CCC1CC1       [CH2]OC(C)=O + [C]#CCC1CC1       5.265
methylsulfonyl  CS(=O)(=O)CC#CCC1CC1    [CH2]S(C)(=O)=O + [C]#CCC1CC1    5.499

Deprotonation enthalpy

substituent      molecule           product                deprotonation enthalpy (eV)
nitro            NCCOC[N+](=O)[O-]  NCCO[CH-][N+](=O)[O-]  15.312
formyl           NCCOCC=O           NCCO[CH-]C=O           15.455
carboxy          NCCOCC(=O)O        NCCO[CH-]C(=O)O        15.865
methylsulfonyl   CS(=O)(=O)COCCN    CS(=O)(=O)[CH-]OCCN    15.883
methoxycarbonyl  COC(=O)COCCN       COC(=O)[CH-]OCCN       15.902